# Calculated conformers (isolated molecules, atoms numbered as in the SMILES, hydrogens last, machine-learned potential, ±0.4 kJ/mol)

## FCc1cc(Cc2ccccc2)n[nH]1

conformer	shape	ΔE (kJ/mol)
1	F1-C2-C3-C4 -130°; C4-C5-C6-C7 50°; C5-C6-C7-C8 -119°	0.0
2	F1-C2-C3-C4 -125°; C4-C5-C6-C7 -58°; C5-C6-C7-C8 107°	0.1
3	F1-C2-C3-C4 -112°; C4-C5-C6-C7 63°; C5-C6-C7-C8 -121°	0.2
4	F1-C2-C3-C4 -129°; C4-C5-C6-C7 -99°; C5-C6-C7-C8 -133°	5.0

## Fc1ccc(-c2cc(S)[nH]n2)cc1

conformer	shape	ΔE (kJ/mol)
1	C4-C5-C6-C7 12°; C7-C8-S9-H17 93°	0.0
2	C4-C5-C6-C7 -14°; C7-C8-S9-H17 92°	0.1

## N#CCc1cc(-c2ccc(F)cc2)n[nH]1

conformer	shape	ΔE (kJ/mol)
1	C2-C3-C4-C5 178°; C5-C6-C7-C8 9°	0.0
2	C2-C3-C4-C5 1°; C5-C6-C7-C8 1°	4.2

## N#CCc1cc(-c2ccc([N+](=O)[O-])cc2)n[nH]1

conformer	shape	ΔE (kJ/mol)
1	C2-C3-C4-C5 178°; C5-C6-C7-C8 -9°; C9-C10-N11-O12 179°	0.0
2	C2-C3-C4-C5 -175°; C5-C6-C7-C8 -166°; C9-C10-N11-O12 1°	0.2
3	C2-C3-C4-C5 0°; C5-C6-C7-C8 -180°; C9-C10-N11-O12 -178°	4.3
4	C2-C3-C4-C5 -67°; C5-C6-C7-C8 12°; C9-C10-N11-O12 -1°	7.6

## N#CCc1cc(C(N)=O)n[nH]1

conformer	shape	ΔE (kJ/mol)
1	C2-C3-C4-C5 -180°; C5-C6-C7-N8 -179°; C6-C7-N8-H15 -3°	0.0
2	C2-C3-C4-C5 -176°; C5-C6-C7-N8 23°; C6-C7-N8-H15 172°	28.0

17
N#CCc1cc(C(N)=O)n[nH]1 conformer 1, 0.0 kJ/mol
N 2.657 2.822 -1.775
C 2.286 1.730 -1.856
C 1.757 0.367 -1.883
C 0.744 0.158 -0.797
C 0.005 -0.949 -0.454
C -0.767 -0.527 0.643
C -1.742 -1.348 1.404
N -2.369 -0.692 2.406
O -1.941 -2.515 1.119
N -0.527 0.744 0.960
N 0.393 1.137 0.073
H 1.309 0.187 -2.859
H 2.586 -0.330 -1.768
H 0.005 -1.923 -0.908
H -2.130 0.260 2.611
H -3.011 -1.199 2.985
H 0.745 2.079 0.100

17
N#CCc1cc(C(N)=O)n[nH]1 conformer 2, 28.0 kJ/mol
N 0.535 -3.113 2.993
C 0.975 -2.534 2.095
C 1.461 -1.747 0.962
C 0.467 -0.698 0.561
C 0.478 0.207 -0.475
C -0.709 0.955 -0.304
C -1.218 2.088 -1.126
N -0.721 2.109 -2.404
O -1.962 2.940 -0.695
N -1.402 0.540 0.753
N -0.670 -0.459 1.254
H 1.660 -2.421 0.130
H 2.408 -1.285 1.245
H 1.246 0.336 -1.217
H -1.144 2.782 -3.019
H -0.403 1.252 -2.818
H -1.000 -0.954 2.066

## N#CCc1cc(C=O)[nH]n1

conformer	shape	ΔE (kJ/mol)
1	C2-C3-C4-C5 -5°; C5-C6-C7-O8 -180°	0.0
2	C2-C3-C4-C5 -15°; C5-C6-C7-O8 -1°	13.6

15
N#CCc1cc(C=O)[nH]n1 conformer 1, 0.0 kJ/mol
N -3.221 -1.882 -0.056
C -2.161 -1.892 0.405
C -0.811 -1.874 0.963
C -0.034 -0.685 0.482
C -0.400 0.294 -0.455
C 0.695 1.139 -0.511
C 0.964 2.349 -1.281
O 2.010 2.957 -1.192
N 1.606 0.639 0.352
N 1.189 -0.466 0.969
H -0.879 -1.863 2.050
H -0.306 -2.798 0.680
H -1.322 0.375 -1.003
H 0.156 2.679 -1.951
H 2.512 1.028 0.549

15
N#CCc1cc(C=O)[nH]n1 conformer 2, 13.6 kJ/mol
N 1.730 0.257 -3.317
C 1.048 -0.423 -2.680
C 0.194 -1.271 -1.850
C -0.137 -0.618 -0.541
C 0.456 0.495 0.070
C -0.227 0.637 1.264
C -0.104 1.602 2.355
O 0.706 2.498 2.369
N -1.148 -0.359 1.292
N -1.117 -1.133 0.207
H -0.723 -1.493 -2.394
H 0.708 -2.217 -1.682
H 1.255 1.116 -0.293
H -0.813 1.459 3.191
H -1.827 -0.548 2.008